Calculated conformers of CC(C)C[C@H](Br)Cc1ccccc1 (isolated molecules, atoms numbered as in the SMILES, hydrogens last, ±0.4 kJ/mol)

| conformer | shape | energy above the lowest (kJ/mol) |
| --- | --- | --- |
| 1 | C1-C2-C4-C5 177°; C2-C4-C5-Br6 -63°; C4-C5-C7-C8 -67°; C5-C7-C8-C9 106° | 0.00 |
| 2 | C1-C2-C4-C5 -56°; C2-C4-C5-Br6 -59°; C4-C5-C7-C8 -173°; C5-C7-C8-C9 73° | 2.09 |
| 3 | C1-C2-C4-C5 -179°; C2-C4-C5-Br6 -60°; C4-C5-C7-C8 54°; C5-C7-C8-C9 89° | 3.97 |
| 4 | C1-C2-C4-C5 178°; C2-C4-C5-Br6 -175°; C4-C5-C7-C8 -173°; C5-C7-C8-C9 -102° | 5.20 |
| 5 | C1-C2-C4-C5 62°; C2-C4-C5-Br6 -171°; C4-C5-C7-C8 55°; C5-C7-C8-C9 -91° | 6.19 |